Geometry (calculated, gas phase, Å, at the energy minimum)

**CS(=O)(=O)[C@]1([C@H](O)c2ccncc2)CN(B(O)O)Cc2c[nH]nc21, C13H17BN4O5S**

41
CS(=O)(=O)[C@]1([C@H](O)c2ccncc2)CN(B(O)O)Cc2c[nH]nc21
C 1.8234 -2.0985 1.4285
H -2.8047 1.0995 1.6548
C -1.4174 -0.6689 -1.7962
H -2.3659 -0.5553 -2.3152
H -0.4343 3.4111 -3.3549
O -0.4432 2.3145 2.4755
C -1.6168 -1.1245 -0.3852
H -2.6016 -2.5951 2.2364
S -0.7515 2.1290 1.0783
H 0.9081 0.1914 2.4920
C 4.0400 -1.7143 -0.0786
B -1.0184 1.6286 -2.7298
H -3.1348 -2.7724 -0.2339
O 2.1026 1.5346 1.4665
H 1.6655 2.1918 2.0187
C 2.1478 -0.7944 1.0668
O -0.0997 2.6264 -2.9246
C 0.0603 0.5498 0.5544
C -2.4257 -2.0806 0.1854
N -1.2735 -1.1103 1.8633
C 0.4429 0.6589 -0.9332
H -0.8258 -1.4130 -2.3436
H -2.9220 2.8327 1.2175
O -2.2173 1.5349 -3.4087
H 0.9832 1.5838 -1.1069
C -2.4949 1.8672 0.9531
H -2.3073 2.1657 -4.1211
H 0.9578 -2.3020 2.0426
C 2.6377 -3.1390 0.9975
N -0.7267 0.6118 -1.7893
H 4.9334 -1.5867 -0.6762
H 2.4031 -4.1597 1.2726
C -0.9206 -0.5638 0.7010
O -0.4049 3.1660 0.1499
C 3.2943 -0.6052 0.3012
H 3.6036 0.3893 0.0170
N -2.1862 -2.0310 1.5185
C 1.2943 0.3773 1.4887
H 1.1042 -0.1830 -1.1592
H -2.7397 1.6054 -0.0726
N 3.7304 -2.9718 0.2490

Rotational constants (GHz): 0.310, 0.193, 0.190

**OCC[C@H](F)[C@@H]1CO1, C5H9FO2**

17
OCC[C@H](F)[C@@H]1CO1
H 1.0324 -1.1075 -1.9205
O 2.0042 0.2050 1.0074
C 0.8567 -0.8902 -0.8652
H -2.3990 1.4590 0.1157
C -0.6036 -0.5028 -0.7322
H -1.0034 -1.0374 1.3470
H -1.2298 -1.3153 -1.1104
C -1.0646 -0.1954 0.6657
H 1.2824 0.7332 1.3575
H -2.6735 0.7807 1.8086
C -2.0372 0.8588 0.9378
F -0.8480 0.6020 -1.5404
H 1.0276 -1.8136 -0.3079
H 1.5978 1.1351 -0.8038
H 2.8414 -0.1125 -0.7922
C 1.8619 0.1556 -0.4000
O -0.6454 1.0452 1.2329

Rotational constants (GHz): 2.849, 1.805, 1.326

**O=CC1(C=O)C[C@H]2SCCCC[C@H]2O[C@H]1/C=N\c1nnno1, C13H16N4O4S**

38
O=CC1(C=O)C[C@H]2SCCCC[C@H]2O[C@H]1/C=N\c1nnno1
H 0.3955 0.8017 2.2686
H -2.5668 1.7617 0.2006
C 0.3246 -1.8550 -0.6076
C -0.7103 -2.9028 -1.0089
H 0.7528 -1.3857 -1.4948
H -2.1934 -1.1119 -3.6113
H -1.6586 3.8627 1.5231
N 3.1128 1.5119 1.3802
O 3.8860 -0.2803 0.1300
C -0.1812 -0.7421 0.2843
C 3.3003 0.1564 1.2271
H 0.7516 2.5573 -0.9800
O -0.9383 3.6594 -0.9377
O -0.4202 3.1687 2.9600
C 1.9385 1.9925 1.4563
C -0.8980 3.1380 1.8522
N 4.0252 -1.6850 0.3689
C -1.7537 1.1844 0.6415
H -2.7441 -2.1819 -1.3727
O 0.8789 0.2068 0.3456
H -2.2964 -0.7597 -0.0146
H 1.1492 -2.3466 -0.0903
C -1.8421 -2.4192 -1.9365
N 3.0909 -0.7716 2.1181
H -0.1653 -3.6978 -1.5186
H -1.1425 -3.3603 -0.1163
N 3.5651 -1.9045 1.5082
H -2.1198 -3.2397 -2.5998
H 1.8636 3.0540 1.6713
C -0.5163 2.0939 0.8173
S -1.4789 0.3851 -1.9467
C -1.4705 -0.0713 -0.1898
H -0.3617 -1.1233 1.3006
H -2.0691 0.8630 1.6384
H -0.4890 -1.3760 -3.2592
C -1.4691 -1.2292 -2.8076
C -0.1980 2.8204 -0.4870
C 0.6485 1.2263 1.2872

Rotational constants (GHz): 0.318, 0.271, 0.173